Fish cut from silicon, H48Si50, heated, 1.5 ps at each temperature, computed

| temperature (K) | bonds left from before heating | pieces | outcome |
| --- | --- | --- | --- |
| 300 | 100% | 1 | holds its shape |
| 700 | 100% | 1 | holds its shape |
| 1100 | 100% | 1 | holds its shape |
| 1600 | 100% | 1 | holds its shape |
| 2200 | 100% | 1 | holds its shape |